# Computed reaction thermochemistry (isolated molecules, 298.15 K, machine-learned potential, ±3 kJ/mol)

| reaction | type | heat of reaction (kJ/mol) | Gibbs energy of reaction (kJ/mol) |
| --- | --- | --- | --- |
| C#CCC(O)C(C)=O + NO (hydroxylamine) = C#CCC(O)C(C)=NO + O (water) | oxime formation | -39.2 | -33.3 |
| C#CCC(O)C(C)=O + C#N (hydrogen cyanide) = C#CCC(O)C(C)(O)C#N | addition of hydrogen cyanide to the carbonyl group | -47.4 | 0.8 |
| C#CCC(O)C(C)=O + CN (methylamine) = C#CCC(O)C(C)=NC + O (water) | imine formation with methylamine | -8.5 | -5.1 |
| C#CCC(O)C(C)=O + ClCl (chlorine) = C#CCC(O)C(=O)CCl + Cl (hydrogen chloride) | chlorination of a saturated carbon | -102.0 | -99.3 |
| C=C(C)C(O)C(=O)CC + Br (hydrogen bromide) = CCC(=O)C(O)C(C)(C)Br | addition of hydrogen bromide to the C=C bond | -70.0 | -20.7 |
| C=C(C)C(O)C(=O)CC + ClCl (chlorine) = C=C(CCl)C(O)C(=O)CC + Cl (hydrogen chloride) | chlorination of a saturated carbon | -116.0 | -111.0 |
| C=C(C)C(O)C(=O)CC + O (water) = CCC(=O)C(O)C(C)CO | addition of water to the C=C bond | -33.2 | 15.4 |
| C=C(C)C(O)C(=O)CC + Cl (hydrogen chloride) = CCC(=O)C(O)C(C)CCl | addition of hydrogen chloride to the C=C bond | -50.9 | -3.5 |